Computed heats of reaction (gas phase, 298.15 K, ±2 to 6 kJ/mol)

| reaction | type | ΔH (kJ/mol) |
| --- | --- | --- |
| COC1CCNN1 + chlorine (ClCl) = COC1NNCC1Cl + hydrogen chloride (Cl) | chlorination of a saturated carbon | -115 |
| COC1CCNN1 + chlorine (ClCl) = ClCOC1CCNN1 + hydrogen chloride (Cl) | chlorination of a saturated carbon | -125 |
| COC1CCNS1 + chlorine (ClCl) = COC1(Cl)CCNS1 + hydrogen chloride (Cl) | chlorination of a saturated carbon | -127 |
| COC1CCNS1 + chlorine (ClCl) = COC1CC(Cl)NS1 + hydrogen chloride (Cl) | chlorination of a saturated carbon | -127 |
| COC1CCOC(O)C1 + chlorine (ClCl) = COC1CC(O)OC(Cl)C1 + hydrogen chloride (Cl) | chlorination of a saturated carbon | -130 |
| COC1CCOC(O)C1 = COC1CCOC(=O)C1 + hydrogen ([H][H]) | loss of hydrogen from the alcohol | 35 |
| COC1CCOC(O)C1 = COC1C=COCC1 + water (O) | loss of water | 58 |
| COC1CCOC(O)C1 + chlorine (ClCl) = OC1CC(OCCl)CCO1 + hydrogen chloride (Cl) | chlorination of a saturated carbon | -136 |
| COC1CCOC2SCCCC12C(=O)c1nnccc1S(N)(=O)=O + nitric acid (O[N+](=O)[O-]) = COC1CCOC2SCCCC12C(=O)c1nnc([N+](=O)[O-])cc1S(N)(=O)=O + water (O) | nitration of the aromatic ring with nitric acid | -57 |
| COC1CCOC2SCCCC12C(=O)c1nnccc1S(N)(=O)=O + nitric acid (O[N+](=O)[O-]) = COC1CCOC2SCCCC12C(=O)c1nncc([N+](=O)[O-])c1S(N)(=O)=O + water (O) | nitration of the aromatic ring with nitric acid | -39 |
| COC1CCOC2SCCCC12C(=O)c1nnccc1S(N)(=O)=O + methanol (CO) = COC1CCOC2SCCCC12C(O)(OC)c1nnccc1S(N)(=O)=O | addition of methanol to the carbonyl group | 16 |
| COC1CCOC2SCCCC12C(=O)c1nnccc1S(N)(=O)=O + hydrogen ([H][H]) = COC1CCOC2SCCCC12C(O)c1nnccc1S(N)(=O)=O | hydrogenation of the C=O bond | -37 |